Computed geometry (gas phase, Å, at the energy minimum)

38
C15H16N2O5
O 0.8963 -0.4125 1.6568
H -0.5282 -5.7427 -0.4960
H 2.9101 1.2778 4.2301
O 0.6290 1.0646 -2.7640
C -0.9690 -5.0530 -2.4716
H -0.9736 0.7043 0.0364
C 0.1105 0.4759 -1.8344
C -0.8309 4.5664 2.1168
O -0.9053 -5.5530 -3.5686
O 2.0241 1.3752 2.4208
C -0.5040 2.7222 -0.7095
H -0.0659 3.1057 -1.6269
C 2.2796 0.6380 3.6244
H -1.5448 3.0289 -0.6307
C -0.1873 -0.9789 -1.9520
C -0.5058 -1.8029 -0.8790
N -0.7534 -3.1058 -1.0455
H -1.1667 5.1085 1.2325
H -1.6060 4.5614 2.8761
C -1.3225 -5.8294 -1.2351
C 1.2650 0.7276 1.5310
H 1.3409 0.4286 4.1302
H 1.0991 3.8370 0.4233
H -0.5301 -1.4314 0.1367
H 2.7836 -0.2966 3.3950
C -0.1367 -1.5858 -3.2100
C 0.9927 1.5877 0.3315
C 0.4088 3.0023 0.5239
C -0.2182 1.2116 -0.5582
N -0.3871 -2.8748 -3.3937
H 0.1089 -0.9945 -4.0825
H 0.0508 5.0850 2.4959
H 1.9024 1.6492 -0.2678
C -0.4466 3.1583 1.7559
C -0.6842 -3.5716 -2.2918
O -0.8358 2.1966 2.3838
H -2.2174 -5.4128 -0.7754
H -1.4822 -6.8672 -1.5084
SMILES: COC(=O)[C@@H]1[C@H](C(C)=O)C[C@H]1C(=O)c1cnc(C(C)=O)nc1

38
C15H16N2O5
O -1.2275 -1.9711 1.7083
O 3.7078 3.1781 2.5822
O -1.5496 0.3266 -0.7729
C 0.0453 0.3614 2.6409
H 1.1891 3.7976 4.2477
H -2.1030 -2.4070 -0.6736
C -0.6935 -2.0948 -2.3406
H -3.5878 -2.3054 -2.7010
C -0.4645 0.2092 -1.2921
H -0.0654 -2.7636 -2.9338
H 0.4408 3.2306 -1.8476
C 1.9322 1.6146 2.5865
C 0.1990 -1.1206 -1.5269
H -1.1633 -3.8746 -1.0264
H -3.4556 -1.9297 -4.4304
N 2.4894 0.9435 1.5802
O 0.3029 1.2281 -1.6704
H 1.2103 -0.9766 -1.8931
C 2.1928 3.4098 4.4121
H -0.9234 0.1471 3.0721
C -1.7138 -1.4969 -3.2777
O -1.5396 -0.4014 -3.7640
C -1.1521 -2.7888 -1.0375
H -0.5151 2.6871 -0.4389
H 2.8657 4.2056 4.7141
C -2.9296 -2.3316 -3.5705
C 0.0103 -2.0877 -0.3132
C -0.3162 -1.5226 1.0482
N 0.7437 1.3712 3.1520
C 0.5195 -0.4062 1.5803
H 2.1091 2.6592 5.1968
H -2.6570 -3.3730 -3.7398
C 1.7732 -0.0633 1.0841
H 2.2277 -0.6132 0.2688
H -1.2121 2.5843 -2.0682
H 0.8867 -2.7323 -0.2158
C 2.7175 2.7862 3.1506
C -0.2944 2.5201 -1.4903
SMILES: COC(=O)[C@H]1[C@@H](C(=O)c2cnc(C(C)=O)nc2)C[C@H]1C(C)=O